A distorted molecule: computed positions (Å) and forces (eV/Å, ±0.009); atoms in the order of the SMILES, hydrogens last

O=[N+]([O-])c1ccc([C@@H]2O[C@@H]2[SiH3])cc1:

Energy above the relaxed shape: 3.976 eV

{"atoms": ["O", "N", "O", "C", "C", "C", "C", "C", "O", "C", "Si", "C", "C", "H", "H", "H", "H", "H", "H", "H", "H", "H"],
 "positions": [[-3.053, 0.222, -3.264], [-2.772, -0.738, -2.522], [-3.207, -2.046, -2.822], [-1.917, -0.567, -1.405], [-1.411, -1.609, -0.737], [-0.602, -1.43, 0.406], [-0.382, -0.108, 0.803], [0.707, 0.287, 2.064], [1.115, 1.474, 2.294], [2.133, 0.553, 1.882], [2.956, 0.894, 0.289], [-0.714, 0.864, -0.124], [-1.484, 0.835, -1.257], [-1.693, -2.581, -0.908], [-0.376, -2.275, 1.105], [0.371, -0.42, 2.855], [2.649, 0.288, 2.738], [3.654, -0.405, -0.025], [1.972, 1.215, -0.808], [3.799, 2.016, 0.407], [-0.447, 2.044, 0.295], [-1.816, 1.549, -1.717]],
 "forces": [[0.407, -1.687, 1.584], [-2.686, -4.395, -3.704], [1.722, 5.279, 1.469], [0.276, 4.128, -2.238], [1.154, -0.273, 2.553], [-0.609, 0.434, 1.345], [3.295, -0.027, 0.441], [-4.506, -6.494, -2.64], [-0.043, 5.038, 1.056], [-0.721, 0.016, -0.879], [-0.72, -1.434, -1.461], [0.708, 6.656, 2.202], [2.937, -11.657, 6.676], [-0.832, -1.911, -0.982], [0.0, 0.704, -1.062], [0.52, 0.873, 0.099], [1.527, -0.757, 1.297], [-0.007, 0.615, -0.017], [0.323, -0.23, 0.53], [1.043, 0.949, 0.189], [-0.443, -3.36, -1.333], [-3.343, 7.533, -5.125]]}